## Electron affinities of radicals (calculated, isolated molecules, 298.15 K, from a machine-learned potential, ±0.5 kcal/mol)

radical: anion | electron affinity (kcal/mol)
CC(C)(C)c1cocc1C([NH])=O: CC(C)(C)c1cocc1C([NH-])=O | 70.5